Calculated geometry (isolated molecules, Å, at the energy minimum):

6
CBrN3S
N 1.1610 0.0022 -1.2419
C -0.5763 -0.1021 0.3791
N 1.4302 0.5917 -0.1397
N 0.4625 0.5545 0.8136
S -0.3737 -0.6796 -1.2034
Br -2.1037 -0.3667 1.3924
SMILES: Brc1nnns1

29
C10H16N2O
H 0.3544 3.2376 0.7840
H -1.1993 1.4174 -1.1725
H 1.2040 -3.2080 -2.0177
C 0.8481 -1.3372 -3.0389
C -0.3275 -1.0893 1.8016
H -1.5144 2.6544 2.3108
H -0.5223 1.4246 3.0880
H 0.9515 0.3310 -2.1305
H 1.3786 1.9907 1.5063
H -0.2438 -1.4203 -3.0799
O 1.2461 0.0185 -2.9955
C 0.1133 -2.3782 1.5373
H 0.0283 -3.1552 2.2867
H 1.1063 2.0066 -0.2389
C -0.5991 1.3062 0.9146
N 0.6530 -2.7380 0.3753
H -1.9033 2.6665 -0.1362
H -2.5162 1.0105 -0.0663
H -2.1189 1.0060 2.4462
C -0.1795 -0.1466 0.7917
C -1.2242 1.6048 2.2732
C 0.6403 2.1870 0.7279
N 0.3701 -0.5024 -0.3785
C -1.6170 1.6158 -0.1875
H -0.7628 -0.8443 2.7566
C 1.3747 -2.1437 -1.8610
H 2.4553 -1.9956 -1.7900
H 1.2472 -1.7490 -3.9640
C 0.7572 -1.7699 -0.5431
SMILES: CC(C)(C)c1ccnc(CCO)n1

9
C2H4O2S
O 1.1086 -1.3955 -0.3927
O 1.4078 0.6960 0.3534
S -1.5655 1.1677 0.9117
C 0.6725 -0.1806 -0.0097
H -0.5699 2.0503 0.7764
H -1.2809 -1.0339 0.0646
C -0.8228 -0.0750 -0.1631
H -1.0217 0.1448 -1.2123
H 2.0720 -1.3739 -0.3282
SMILES: O=C(O)CS